Calculated bond strengths (gas phase, 298.15 K, ±0.02 eV)

CN(C)C1C=CCC1:

| bond | radicals formed | bond dissociation enthalpy (eV) |
| --- | --- | --- |
| C-H | CN(C)C1[C]=CCC1 + [H] | 4.910 |
| C-H | CN(C)C1C=[C]CC1 + [H] | 4.895 |
| C-H | CN(C)C1[CH]CC=C1 + [H] | 4.213 |
| C-H | [CH2]N(C)C1C=CCC1 + [H] | 3.967 |
| C-H | CN(C)C1C=C[CH]C1 + [H] | 3.668 |
| C-H | CN(C)[C]1C=CCC1 + [H] | 3.399 |
| C-N | [CH3] + C[N]C1C=CCC1 | 3.387 |
| C-N | C[N]C + [CH]1C=CCC1 | 2.768 |

CSc1ccc(S)[nH]1:

| bond | radicals formed | bond dissociation enthalpy (eV) |
| --- | --- | --- |
| C-H | CSc1[c]cc(S)[nH]1 + [H] | 5.178 |
| C-H | CSc1c[c]c(S)[nH]1 + [H] | 5.115 |
| C-H | [CH2]Sc1ccc(S)[nH]1 + [H] | 4.048 |
| C-S | CSc1cc[c][nH]1 + [SH] | 4.044 |
| C-S | C[S] + Sc1cc[c][nH]1 | 3.989 |
| N-H | CSC1=CC=C(S)[N]1 + [H] | 3.480 |
| S-H | CSc1ccc([S])[nH]1 + [H] | 2.985 |
| C-S | [CH3] + [S]c1ccc(S)[nH]1 | 2.473 |

NC=CC=CBr:

| bond | radicals formed | bond dissociation enthalpy (eV) |
| --- | --- | --- |
| C-C | [CH]=CN + [CH]=CBr | 5.139 |
| C-H | NC=CC=[C]Br + [H] | 4.772 |
| C-H | N[C]=CC=CBr + [H] | 4.673 |
| C-H | NC=[C]C=CBr + [H] | 4.562 |
| C-N | [NH2] + [CH]=CC=CBr | 4.531 |
| C-H | NC=C[C]=CBr + [H] | 4.234 |
| C-Br | [CH]=CC=CN + [Br] | 3.572 |
| N-H | [NH]C=CC=CBr + [H] | 3.569 |

C=CCCC(N)=O:

| bond | radicals formed | bond dissociation enthalpy (eV) |
| --- | --- | --- |
| N-H | C=CCCC([NH])=O + [H] | 4.865 |
| C-H | [CH]=CCCC(N)=O + [H] | 4.813 |
| C-H | C=[C]CCC(N)=O + [H] | 4.682 |
| C-C | [CH]=C + [CH2]CC(N)=O | 4.364 |
| C-N | C=CCC[C]=O + [NH2] | 4.274 |
| C-H | C=CC[CH]C(N)=O + [H] | 4.105 |
| C-C | [CH2]CC=C + N[C]=O | 3.803 |
| C-H | C=C[CH]CC(N)=O + [H] | 3.687 |
| C-C | [CH2]C=C + [CH2]C(N)=O | 3.118 |